Computed geometry (gas phase, Å, at the energy minimum)

C[C@@H](CN)Oc1cc(Cl)cnc1Cl, C8H10Cl2N2O

Rotational constants (GHz): 0.675, 0.474, 0.305

23
C[C@@H](CN)Oc1cc(Cl)cnc1Cl C8H10Cl2N2O
H 3.074 -0.101 1.090
Cl -3.519 0.780 -2.284
O 0.477 0.095 0.850
H -0.571 -2.277 0.521
Cl -0.192 2.239 2.667
C -1.400 0.410 -0.650
C 1.361 -0.440 -0.158
C 2.729 0.155 0.089
C 1.357 -1.950 -0.043
H 0.044 -3.479 -0.378
H 3.444 -0.228 -0.638
N -2.186 2.501 1.011
C -2.908 2.191 -0.069
H 0.988 -0.151 -1.141
C -1.098 1.808 1.262
H -1.130 -0.432 -1.270
C -0.639 0.746 0.463
C -2.542 1.156 -0.912
H 2.025 -2.346 -0.809
H 2.692 1.239 0.005
H -3.793 2.780 -0.259
N 0.016 -2.474 -0.280
H 1.773 -2.221 0.933

C[C@@H](CN)[P@@](C)N(O)c1snc2c1[C@@H](C#N)C[C@@]2(C)F, C12H18FN4OPS

Rotational constants (GHz): 0.552, 0.166, 0.149

38
C[C@@H](CN)[P@@](C)N(O)c1snc2c1[C@@H](C#N)C[C@@]2(C)F C12H18FN4OPS
H 2.914 1.426 4.470
H 1.261 0.994 2.656
H 4.404 2.780 1.772
C 3.663 2.836 0.978
N 0.482 0.409 0.133
F -4.219 -2.261 0.137
H -4.395 -1.359 -3.032
C -3.662 -1.841 -1.080
H 1.286 -1.251 0.595
C -4.783 -1.701 -2.075
H 1.320 1.693 -2.387
C -0.772 -2.995 0.346
S -1.981 1.563 -0.221
H 3.428 0.314 3.409
H 1.775 2.661 2.876
C -0.833 0.261 -0.254
C -1.509 -0.870 -0.634
H -2.820 -3.840 -1.108
C 2.645 1.712 1.162
H -2.473 -2.873 -2.545
H 2.762 0.960 -1.645
H -0.412 -2.458 -1.608
H 2.630 2.727 -1.819
C -1.213 -2.323 -0.882
P 1.243 1.958 0.003
N -3.300 0.640 -0.634
H -5.282 -2.659 -2.212
O 1.259 -0.735 -0.220
N -0.355 -3.471 1.314
H -5.501 -0.970 -1.709
H 3.114 0.752 0.922
H 3.177 3.813 1.036
C -2.563 -2.844 -1.461
C 2.124 1.665 2.598
H 4.176 2.767 0.020
N 3.206 1.296 3.511
C -2.877 -0.589 -0.799
C 2.081 1.809 -1.616

C[C@@H](CN)[P@@](C)N(O)c1snc2c1[C@@H](C#N)C[C@]2(C)F, C12H18FN4OPS

Rotational constants (GHz): 0.539, 0.197, 0.174

38
C[C@@H](CN)[P@@](C)N(O)c1snc2c1[C@@H](C#N)C[C@]2(C)F C12H18FN4OPS
H -2.635 -1.452 -2.153
C 0.274 1.771 2.225
P -0.069 -2.715 0.223
H 2.706 3.132 1.742
N -0.814 -0.340 -2.167
N 0.170 2.667 -1.873
C 0.630 3.235 2.208
C -0.548 4.113 1.854
H -1.123 0.616 -2.040
C 1.283 -3.828 -0.284
C 1.782 3.273 1.186
C 0.443 -0.220 1.114
C -2.066 -3.794 -1.307
H 1.954 -3.992 0.557
H 0.774 -0.526 -1.499
C -1.732 -1.306 -1.552
F 1.114 3.648 3.444
H -2.795 -3.619 -0.515
C 1.600 2.051 0.242
H 2.555 1.650 -0.089
H 1.834 4.218 0.648
H 0.857 -4.787 -0.579
N 0.775 -1.225 0.247
C -1.044 -2.659 -1.358
O 1.508 -0.791 -0.875
C 0.824 2.403 -0.955
S -0.553 -0.465 2.520
H -1.594 -4.757 -1.114
N -0.476 1.107 3.066
H 1.839 -3.404 -1.118
H -0.239 5.157 1.851
C 0.820 1.102 1.112
H -1.342 3.971 2.584
H -2.601 -3.869 -2.254
H -0.926 3.855 0.865
H -0.365 -2.820 -2.202
H -2.054 -0.905 -0.588
H -0.763 -0.495 -3.166

C[C@@H](CN)[P@@](C)N(O)c1snc2c1[C@H](C#N)C[C@]2(C)F, C12H18FN4OPS

Rotational constants (GHz): 0.507, 0.224, 0.190

38
C[C@@H](CN)[P@@](C)N(O)c1snc2c1[C@H](C#N)C[C@]2(C)F C12H18FN4OPS
H 2.690 2.303 1.306
F -3.766 0.679 -0.068
O 1.635 0.752 -1.537
N -2.039 -1.966 -0.188
S -0.422 -2.272 0.032
C 2.025 -0.293 1.915
P 2.790 -0.725 0.272
C -0.950 -0.124 -1.149
C -3.350 -0.035 -1.203
H 0.211 0.754 1.399
H -2.828 0.549 -3.202
H 1.358 -1.097 2.234
N -0.814 3.204 -0.257
H 3.068 -2.970 -0.572
H 2.762 0.038 3.925
C -2.126 -0.817 -0.811
H 1.742 1.395 -0.790
H -3.344 1.904 -2.186
N 1.801 1.992 0.935
C -1.034 2.319 -0.968
C 1.190 0.985 1.818
C -1.272 1.170 -1.850
N 1.488 -0.483 -0.852
C 0.162 -0.809 -0.712
H -5.347 -0.189 -1.952
H 3.837 0.655 2.664
C -2.776 0.977 -2.202
H -4.836 -1.532 -0.910
C 3.162 -0.160 2.931
H 1.932 -3.008 0.798
H 3.761 -1.069 2.988
H 3.661 -2.794 1.078
H 1.193 2.802 0.882
C 2.837 -2.550 0.405
H 1.022 1.367 2.830
C -4.519 -0.846 -1.692
H -0.669 1.320 -2.742
H -4.233 -1.426 -2.568